Computed torsional energies of O=C/C=C/C1CCC1 (isolated molecules, the rest relaxed at each angle, atoms numbered as in the SMILES, hydrogens last, machine-learned potential, ±0.1 kcal/mol):

O1-C2-C3-C4 angle (degrees),energy (kcal/mol)
-150,1.5
-120,5.7
-90,8.6
-60,5.8
-30,2.9
0,2.0
30,2.9
60,5.8
90,8.6
120,5.7
150,1.5
180,0.0